Isomers of C10H10N2 (calculated, isolated molecules, 298.15 K, ±0.2 kcal/mol):

isomer,relative enthalpy (kcal/mol)
N#CC[N@]1C[C@@H]1c1ccccc1,2.9
N#CC[N@]1C[C@H]1c1ccccc1,0.0